# Conformers of FCO/C=C/CCl (computed, gas phase, atoms numbered as in the SMILES, hydrogens last, ±0.4 kJ/mol)

conformer: shape | ΔE (kJ/mol)
1: F1-C2-O3-C4 -74°; C2-O3-C4-C5 13°; C4-C5-C6-Cl7 113° | 0.0
2: F1-C2-O3-C4 74°; C2-O3-C4-C5 -174°; C4-C5-C6-Cl7 113° | 2.9
3: F1-C2-O3-C4 73°; C2-O3-C4-C5 -175°; C4-C5-C6-Cl7 -115° | 3.9
4: F1-C2-O3-C4 74°; C2-O3-C4-C5 -13°; C4-C5-C6-Cl7 -1° | 6.0
5: F1-C2-O3-C4 74°; C2-O3-C4-C5 -170°; C4-C5-C6-Cl7 0° | 7.1

13
FCO/C=C/CCl conformer 1, 0.0 kJ/mol
F 0.405 2.506 0.364
C -0.307 1.762 1.275
O 0.391 0.626 1.637
C 0.440 -0.383 0.721
C 0.096 -0.325 -0.566
C 0.182 -1.537 -1.416
Cl -1.455 -2.095 -1.921
H -0.423 2.357 2.174
H -1.261 1.505 0.814
H 0.815 -1.289 1.176
H -0.243 0.591 -1.027
H 0.642 -2.368 -0.890
H 0.719 -1.351 -2.341

13
FCO/C=C/CCl conformer 2, 2.9 kJ/mol
F 0.634 -2.923 -0.254
C -0.613 -2.398 -0.006
O -0.507 -1.231 0.722
C -0.062 -0.151 0.011
C 0.204 1.007 0.606
C 0.660 2.180 -0.177
Cl -0.584 3.484 -0.175
H -1.085 -2.227 -0.974
H -1.166 -3.105 0.603
H 0.051 -0.304 -1.056
H 0.074 1.111 1.674
H 0.839 1.925 -1.217
H 1.552 2.634 0.243

13
FCO/C=C/CCl conformer 3, 3.9 kJ/mol
F -0.563 2.300 1.759
C 0.512 2.247 0.905
O 0.934 0.944 0.741
C 0.105 0.165 -0.016
C 0.329 -1.136 -0.172
C -0.548 -1.967 -1.029
Cl -1.434 -3.198 -0.060
H 0.190 2.687 -0.040
H 1.333 2.793 1.356
H -0.732 0.676 -0.478
H 1.159 -1.607 0.336
H 0.015 -2.533 -1.765
H -1.301 -1.370 -1.535

13
FCO/C=C/CCl conformer 4, 6.0 kJ/mol
F -2.194 -0.423 1.246
C -1.526 -1.461 0.632
O -1.198 -1.140 -0.667
C -0.165 -0.259 -0.850
C 0.398 0.504 0.082
C 1.545 1.431 -0.160
Cl 2.149 1.429 -1.837
H -2.201 -2.308 0.587
H -0.633 -1.666 1.224
H 0.151 -0.250 -1.880
H 0.020 0.515 1.096
H 1.262 2.458 0.060
H 2.393 1.170 0.468